**Calculated reaction thermochemistry (isolated molecules, 298.15 K, ±0.6 kcal/mol)**

reaction	reaction enthalpy (kcal/mol)
C#CN1CCC(Cc2ccccc2)CC1=O + chlorine, ClCl → C#CN1CCC(Cc2ccc(Cl)cc2)CC1=O + hydrogen chloride, Cl	-29.2
C#CN1CCC(Cc2ccccc2)CC1=O + nitric acid, O[N+](=O)[O-] → C#CN1CCC(Cc2cccc([N+](=O)[O-])c2)CC1=O + water, O	-30.2
C#CN1CCC(Cl)CC1=O → C#CN1CC=CCC1=O + hydrogen chloride, Cl	14.3
C#CN1CCC(Cl)CC1=O + hydrogen, [H][H] → C=CN1CCC(Cl)CC1=O	-51.1
C#CN1CCC(F)CC1=O + chlorine, ClCl → C#CN1CCC(F)(Cl)CC1=O + hydrogen chloride, Cl	-31.3
C#CN1CCC(F)CC1=O + hydrogen, [H][H] → C=CN1CCC(F)CC1=O	-51.0